# Calculated dissociation curves (gas phase, molecules kept rigid in the shapes that they have in contact, zero with the same shapes far apart, ±0.1 kcal/mol)

## CC/N=N/C and c1ccsc1, N···C

distance (Å),interaction energy (kcal/mol)
2.89,-1.8
3.09,-3.2
3.29,-3.5
3.49,-3.3
3.69,-2.9
3.99,-2.3
4.29,-1.7
4.79,-1.0
5.29,-0.6
6.29,-0.2
7.29,-0.1
9.29,0.0

## C=C=CCC and CC(C)=O, C···C

distance (Å),interaction energy (kcal/mol)
3.00,-2.0
3.20,-3.7
3.40,-4.0
3.60,-3.8
3.80,-3.4
4.10,-2.6
4.40,-1.9
4.90,-1.2
5.40,-0.7
6.40,-0.3
7.40,-0.2
9.40,-0.1

## N[C@@](O)([SiH3])CO and N#Cc1ccccc1, N···N

distance (Å),interaction energy (kcal/mol)
2.77,-4.0
2.97,-7.0
3.17,-7.6
3.37,-7.3
3.57,-6.5
3.87,-5.1
4.17,-4.0
4.67,-2.6
5.17,-1.8
6.17,-0.9
7.17,-0.5
9.17,-0.2

## CC(N)=O and FC(F)F, O···C

distance (Å),interaction energy (kcal/mol)
2.71,-2.6
2.91,-5.9
3.11,-6.6
3.31,-6.2
3.51,-5.4
3.81,-4.2
4.11,-3.2
4.61,-2.1
5.11,-1.4
6.11,-0.7
7.11,-0.4
9.11,-0.2

## O[C@@H](F)Cl and CC#N, H···N

distance (Å),interaction energy (kcal/mol)
1.47,-2.8
1.67,-7.5
1.87,-8.5
2.07,-7.9
2.27,-6.9
2.57,-5.3
2.87,-3.9
3.37,-2.5
3.87,-1.6
4.87,-0.8
5.87,-0.4
7.87,-0.2

## CN and CCl, N···Cl

distance (Å),interaction energy (kcal/mol)
3.08,-2.0
3.28,-3.5
3.48,-3.9
3.68,-3.7
3.88,-3.2
4.18,-2.5
4.48,-1.9
4.98,-1.1
5.48,-0.7
6.48,-0.3
7.48,-0.2
9.48,-0.1